# Calculated bond dissociation enthalpies (gas phase, 298.15 K, some bonds left out, from a machine-learned potential, ±0.5 kcal/mol)

## CC(=O)N(C)CC=O

| bond | radicals formed | bond dissociation enthalpy (kcal/mol) |
| --- | --- | --- |
| C-C | [CH2]N(C)C(C)=O + [CH]=O (formyl radical) | 74.9 |
| C-N | C[N]C(C)=O + [CH2]C=O | 82.3 |
| C-C | [CH3] (methyl radical) + CN([C]=O)CC=O | 87.6 |
| C-N | CC(=O)[N]CC=O + [CH3] (methyl radical) | 89.2 |
| C-H | CC(=O)N(C)C[C]=O + [H] (hydrogen atom) | 89.3 |
| C-N | C[C]=O (acetyl radical) + C[N]CC=O | 91.1 |
| C-H | [CH2]N(CC=O)C(C)=O + [H] (hydrogen atom) | 93.4 |
| C-H | [CH2]C(=O)N(C)CC=O + [H] (hydrogen atom) | 99.1 |

## CN(C)NC(C(=O)O)C(C)(C)C

| bond | radicals formed | bond dissociation enthalpy (kcal/mol) |
| --- | --- | --- |
| C-N | CN(C)[NH] + CC(C)(C)[CH]C(=O)O | 58.8 |
| N-N | C[N]C + CC(C)(C)C([NH])C(=O)O | 61.2 |
| C-N | [CH3] (methyl radical) + C[N]NC(C(=O)O)C(C)(C)C | 63.5 |
| C-C | CN(C)N[CH]C(=O)O + C[C](C)C (tert-butyl radical) | 66.5 |
| N-H | CN(C)[N]C(C(=O)O)C(C)(C)C + [H] (hydrogen atom) | 80.8 |
| C-H | CN(C)N[C](C(=O)O)C(C)(C)C + [H] (hydrogen atom) | 84.6 |
| C-C | CN(C)N[CH]C(C)(C)C + O=[C]O | 84.8 |
| C-C | C[C](C)C(NN(C)C)C(=O)O + [CH3] (methyl radical) | 84.9 |
| C-H | [CH2]N(C)NC(C(=O)O)C(C)(C)C + [H] (hydrogen atom) | 94.1 |
| C-H | [CH2]C(C)(C)C(NN(C)C)C(=O)O + [H] (hydrogen atom) | 102.5 |
| C-O | CN(C)NC([C]=O)C(C)(C)C + [OH] (hydroxyl radical) | 108.2 |

## COC=COP(=O)(O)O

| bond | radicals formed | bond dissociation enthalpy (kcal/mol) |
| --- | --- | --- |
| C-O | [CH3] (methyl radical) + [O]C=COP(=O)(O)O | 55.8 |
| O-P | COC=C[O] + O=[P](O)O | 82.9 |
| C-H | [CH2]OC=COP(=O)(O)O + [H] (hydrogen atom) | 100.2 |
| O-H | COC=COP([O])(=O)O + [H] (hydrogen atom) | 101.4 |
| C-O | C[O] (methoxy radical) + [CH]=COP(=O)(O)O | 102.4 |
| C-O | [CH]=COC + [O]P(=O)(O)O | 103.9 |
| C-H | CO[C]=COP(=O)(O)O + [H] (hydrogen atom) | 109.8 |
| C-H | COC=[C]OP(=O)(O)O + [H] (hydrogen atom) | 113.9 |
| O-P | COC=CO[P](=O)O + [OH] (hydroxyl radical) | 125.9 |